Bond dissociation enthalpies, calculated (gas phase, 298.15 K, from a machine-learned potential, ±0.02 eV)

**CC(O)=Cc1ccc(Cl)cc1**

| bond | radicals formed | bond dissociation enthalpy (eV) |
| --- | --- | --- |
| C-C | [CH]=C(C)O + Clc1cc[c]cc1 | 5.155 |
| C-H | CC(O)=Cc1c[c]c(Cl)cc1 + hydrogen atom ([H]) | 4.954 |
| C-O | C[C]=Cc1ccc(Cl)cc1 + hydroxyl radical ([OH]) | 4.728 |
| C-H | CC(O)=Cc1[c]cc(Cl)cc1 + hydrogen atom ([H]) | 4.726 |
| C-H | CC(O)=[C]c1ccc(Cl)cc1 + hydrogen atom ([H]) | 4.600 |
| C-C | methyl radical ([CH3]) + O[C]=Cc1ccc(Cl)cc1 | 4.461 |
| C-Cl | CC(O)=Cc1cc[c]cc1 + chlorine atom ([Cl]) | 4.212 |
| C-H | [CH2]C(O)=Cc1ccc(Cl)cc1 + hydrogen atom ([H]) | 3.709 |
| O-H | CC([O])=Cc1ccc(Cl)cc1 + hydrogen atom ([H]) | 3.311 |

**CC(=O)OCC(C)C(C)C**

| bond | radicals formed | bond dissociation enthalpy (eV) |
| --- | --- | --- |
| C-H | [CH2]C(COC(C)=O)C(C)C + hydrogen atom ([H]) | 4.400 |
| C-H | [CH2]C(C)C(C)COC(C)=O + hydrogen atom ([H]) | 4.392 |
| C-O | acetyl radical (C[C]=O) + CC(C)C(C)C[O] | 4.318 |
| C-H | [CH2]C(=O)OCC(C)C(C)C + hydrogen atom ([H]) | 4.267 |
| C-H | CC(=O)O[CH]C(C)C(C)C + hydrogen atom ([H]) | 4.231 |
| C-H | C[C](COC(C)=O)C(C)C + hydrogen atom ([H]) | 4.202 |
| C-H | C[C](C)C(C)COC(C)=O + hydrogen atom ([H]) | 4.177 |
| C-C | methyl radical ([CH3]) + CC(C)C(C)CO[C]=O | 4.071 |
| C-O | CC([O])=O + [CH2]C(C)C(C)C | 3.861 |
| C-C | CC(=O)OC[CH]C(C)C + methyl radical ([CH3]) | 3.823 |
| C-C | [CH2]OC(C)=O + C[CH]C(C)C | 3.779 |
| C-C | C[CH]C(C)COC(C)=O + methyl radical ([CH3]) | 3.769 |
| C-C | C[CH]COC(C)=O + isopropyl radical (C[CH]C) | 3.705 |